Conformers (calculated, gas phase, atoms numbered as in the SMILES, hydrogens last, machine-learned potential, ±0.1 kcal/mol)

OC[C@H](Cl)CCF:

conformer	shape	relative energy (kcal/mol)
1	H8-O1-C2-C3 59°; O1-C2-C3-Cl4 -62°; C2-C3-C5-C6 -174°; C3-C5-C6-F7 61°	0.00
2	H8-O1-C2-C3 -62°; O1-C2-C3-Cl4 68°; C2-C3-C5-C6 -58°; C3-C5-C6-F7 -55°	0.46
3	H8-O1-C2-C3 64°; O1-C2-C3-Cl4 -66°; C2-C3-C5-C6 58°; C3-C5-C6-F7 -71°	0.98
4	H8-O1-C2-C3 60°; O1-C2-C3-Cl4 -62°; C2-C3-C5-C6 -177°; C3-C5-C6-F7 175°	1.01
5	H8-O1-C2-C3 75°; O1-C2-C3-Cl4 -177°; C2-C3-C5-C6 -172°; C3-C5-C6-F7 62°	1.19

OC[C@H](Cl)CCS:

conformer	shape	relative energy (kcal/mol)
1	H8-O1-C2-C3 59°; O1-C2-C3-Cl4 -62°; C2-C3-C5-C6 178°; C3-C5-C6-S7 59°; C5-C6-S7-H16 -79°	0.00
2	H8-O1-C2-C3 58°; O1-C2-C3-Cl4 -62°; C2-C3-C5-C6 -176°; C3-C5-C6-S7 62°; C5-C6-S7-H16 68°	0.26
3	H8-O1-C2-C3 59°; O1-C2-C3-Cl4 -62°; C2-C3-C5-C6 -177°; C3-C5-C6-S7 179°; C5-C6-S7-H16 -64°	0.79
4	H8-O1-C2-C3 -86°; O1-C2-C3-Cl4 -179°; C2-C3-C5-C6 55°; C3-C5-C6-S7 -84°; C5-C6-S7-H16 -69°	0.94
5	H8-O1-C2-C3 -63°; O1-C2-C3-Cl4 64°; C2-C3-C5-C6 -176°; C3-C5-C6-S7 175°; C5-C6-S7-H16 64°	1.14